Calculated electron affinities of radicals (isolated molecules, 298.15 K, ±0.5 kcal/mol):

radical,anion,electron affinity (kcal/mol)
CCN1C=C[N]C=C1,CCN1C=C[N-]C=C1,11.7
CC(C)N1C=C[N]C=C1,CC(C)N1C=C[N-]C=C1,12.7
C1=CN(C2CC2)C=C[N]1,C1=CN(C2CC2)C=C[N-]1,13.0
CC#CN1C=C[N]C=C1,CC#CN1C=C[N-]C=C1,16.2
C1=CN(C2CO2)C=C[N]1,C1=CN(C2CO2)C=C[N-]1,19.3
CC(=O)N1C=C[N]C=C1,CC(=O)N1C=C[N-]C=C1,28.9
[CH2]C(=O)N1C=CNC=C1,[CH2-]C(=O)N1C=CNC=C1,42.0